Calculated positions (Å) and forces (kJ/mol/Å, ±0.9), distorted molecules. Atoms in the order of the SMILES, hydrogens last

C=C[C@H]1C(=O)NC(=O)[C@H]1C1CCC1:

Energy above the relaxed shape: 28.7 kJ/mol

atom x y z Fx Fy Fz
C1 -2.229 2.563 -0.065 -160.3 59.9 -30.7
C2 -1.368 1.699 0.415 117.8 33.0 -61.0
C3 0.086 1.702 0.053 3.3 -50.1 -59.3
C4 0.988 1.727 1.263 -82.8 138.9 106.2
O5 0.827 2.374 2.289 22.0 -69.0 -89.5
N6 2.053 0.944 0.985 176.5 -93.7 44.5
C7 1.982 0.187 -0.188 -81.6 132.5 64.3
O8 2.849 -0.485 -0.640 110.5 -84.9 -24.9
C9 0.627 0.437 -0.746 -174.1 31.8 66.7
C10 -0.282 -0.811 -0.586 133.2 49.2 -8.1
C11 -0.264 -1.622 0.743 -125.2 27.7 -68.5
C12 -0.441 -2.886 -0.148 215.5 -4.0 84.7
C13 0.174 -2.079 -1.326 -52.8 -50.9 40.8
H14 -1.910 3.316 -0.761 -0.5 27.3 -16.9
H15 -3.310 2.536 0.188 95.4 0.8 -12.1
H16 -1.693 0.975 1.086 -41.6 -121.2 109.8
H17 0.304 2.615 -0.530 -1.2 -31.3 22.0
H18 2.851 0.884 1.616 -36.2 2.6 -27.4
H19 0.705 0.669 -1.785 7.0 7.2 -76.4
H20 -1.287 -0.545 -0.884 -25.5 2.9 4.6
H21 -1.083 -1.395 1.437 42.3 -7.5 5.2
H22 0.705 -1.571 1.217 18.9 -11.3 22.9
H23 -1.459 -3.141 -0.262 -101.0 -20.4 -29.5
H24 0.136 -3.756 0.202 -36.4 16.7 -26.0
H25 -0.268 -2.269 -2.289 2.4 5.3 -44.4
H26 1.262 -2.185 -1.364 -25.7 8.4 3.3

COc1ccc(CC#CC=O)cc1:

Energy above the relaxed shape: 307.5 kJ/mol

atom x y z Fx Fy Fz
C1 1.987 1.933 -3.053 378.6 419.3 -180.2
O2 0.936 1.177 -2.979 -315.7 -308.4 -119.0
C3 0.400 0.963 -1.785 -291.8 -345.0 -114.1
C4 0.839 1.480 -0.700 261.9 303.0 586.3
C5 0.262 1.159 0.612 -16.0 -56.2 -404.2
C6 -0.751 0.275 0.582 -188.4 -97.7 250.8
C7 -1.465 -0.009 1.943 153.8 -14.0 27.0
C8 -1.057 -1.342 2.377 -58.5 -289.9 83.5
C9 -0.968 -2.518 2.772 96.2 -41.0 10.4
C10 -0.507 -3.988 3.197 -377.5 512.2 731.5
O11 -0.676 -4.333 4.427 108.7 52.5 -540.4
C12 -1.248 -0.446 -0.587 312.7 391.3 455.8
C13 -0.696 -0.044 -1.666 346.2 250.1 -495.6
H14 2.910 1.661 -2.559 -21.1 -27.4 133.0
H15 1.738 3.012 -2.938 31.0 -43.7 69.1
H16 2.422 1.961 -4.049 -68.9 -45.3 -72.1
H17 1.683 2.202 -0.670 -68.5 -59.6 -23.9
H18 0.574 1.616 1.489 54.0 77.4 127.6
H19 -1.108 0.638 2.826 -87.2 -23.5 -163.5
H20 -2.547 -0.034 1.793 7.1 36.6 34.5
H21 -0.126 -4.389 2.374 187.8 -295.4 -276.2
H22 -2.041 -1.005 -0.510 -375.2 -313.3 27.1
H23 -0.955 -0.390 -2.612 -69.2 -81.9 -147.4